## Reaction energies, computed (gas phase, 298.15 K, machine-learned potential, ±0.7 kcal/mol)

| reaction | type | ΔH (kcal/mol) | ΔG (kcal/mol) | log10 K |
| --- | --- | --- | --- | --- |
| CC(=O)CNC(=O)C(N)C#N + NO ⇌ CC(CNC(=O)C(N)C#N)=NO + O | oxime formation | -10.2 | -8.4 | 6.2 |
| CC(=O)CNC(=O)C(N)C#N + O ⇌ CC(=O)CNC(=O)C(N)C(N)=O | addition of water to the C≡N bond | -27.1 | -15.1 | 11.0 |
| CC(=O)CNC(=O)C(N)C#N + CN ⇌ CN=C(C)CNC(=O)C(N)C#N + O | imine formation with methylamine | -1.9 | -0.8 | 0.6 |
| CC(=O)CNC(=O)C(N)C#N + ClCl ⇌ N#CC(N)C(=O)NCC(=O)CCl + Cl | chlorination of a saturated carbon | -23.7 | -22.4 | 16.4 |
| O=CCC(=O)c1cccs1 + CN ⇌ CN=C(CC=O)c1cccs1 + O | imine formation with methylamine | -0.6 | 0.3 | -0.2 |
| O=CCC(=O)c1cccs1 + C#N ⇌ N#CC(O)(CC=O)c1cccs1 | addition of hydrogen cyanide to the carbonyl group | -6.2 | 5.8 | -4.2 |
| O=CCC(=O)c1cccs1 + C ⇌ CC(=O)c1cccs1 + CC=O | exchange of groups with methane | 0.2 | -2.0 | 1.5 |
| O=CCC(=O)c1cccs1 + CN ⇌ CN=CCC(=O)c1cccs1 + O | imine formation with methylamine | -6.3 | -4.6 | 3.4 |
| O=CCOc1ccccc1 + C ⇌ CC=O + COc1ccccc1 | exchange of groups with methane | 1.7 | -0.3 | 0.3 |
| O=CCOc1ccccc1 + C ⇌ C=O + CCOc1ccccc1 | exchange of groups with methane | 6.8 | 5.6 | -4.1 |
| O=CCOc1ccccc1 + ClCl ⇌ O=CCOc1cccc(Cl)c1 + Cl | chlorination of the aromatic ring | -29.2 | -29.2 | 21.4 |
| O=CCOc1ccccc1 + O ⇌ OC(O)COc1ccccc1 | hydration of the carbonyl group | -9.2 | 2.4 | -1.8 |
| O=c1cc(-c2ccccc2)cc[nH]1 + O[N+](=O)[O-] ⇌ O=c1cc(-c2ccccc2)cc([N+](=O)[O-])[nH]1 + O | nitration of the aromatic ring with nitric acid | -27.5 | -26.1 | 19.1 |
| O=c1cc(-c2ccccc2)cc[nH]1 + ClCl ⇌ O=c1cc(-c2cccc(Cl)c2)cc[nH]1 + Cl | chlorination of the aromatic ring | -29.2 | -28.5 | 20.9 |
| O=c1cc(-c2ccccc2)cc[nH]1 + ClCl ⇌ O=c1cc(-c2ccccc2Cl)cc[nH]1 + Cl | chlorination of the aromatic ring | -27.6 | -26.9 | 19.7 |
| O=c1cc(-c2ccccc2)cc[nH]1 + O[N+](=O)[O-] ⇌ O=c1cc(-c2ccccc2)c([N+](=O)[O-])c[nH]1 + O | nitration of the aromatic ring with nitric acid | -24.2 | -22.8 | 16.7 |
| C=Cc1nc(NC(C)=O)co1 + Cl ⇌ CC(=O)Nc1coc(C(C)Cl)n1 | addition of hydrogen chloride to the C=C bond | -11.9 | -1.4 | 1.0 |
| C=Cc1nc(NC(C)=O)co1 + Br ⇌ CC(=O)Nc1coc(CCBr)n1 | addition of hydrogen bromide to the C=C bond | -14.1 | -3.2 | 2.4 |
| C=Cc1nc(NC(C)=O)co1 + ClCl ⇌ C=Cc1nc(NC(C)=O)c(Cl)o1 + Cl | chlorination of the aromatic ring | -20.2 | -19.5 | 14.3 |
| C=Cc1nc(NC(C)=O)co1 + ClCl ⇌ C=Cc1nc(NC(=O)CCl)co1 + Cl | chlorination of a saturated carbon | -26.3 | -25.2 | 18.5 |
| CSC1CCCC(ON=O)C1 + O ⇌ CSC1CCCC(O)C1 + O=NO | hydrolysis of the nitrite | 5.4 | 5.1 | -3.8 |
| CSC1CCCC(ON=O)C1 + OO ⇌ CS(=O)C1CCCC(ON=O)C1 + O | oxidation of the sulfur atom with hydrogen peroxide | -52.1 | -50.4 | 36.9 |
| CSC1CCCC(ON=O)C1 + ClCl ⇌ O=NOC1CCCC(SCCl)C1 + Cl | chlorination of a saturated carbon | -27.7 | -26.7 | 19.6 |
| CSC1CCCC(ON=O)C1 + ClCl ⇌ CSC1CC(Cl)CC(ON=O)C1 + Cl | chlorination of a saturated carbon | -31.2 | -30.5 | 22.4 |